## Conformers of C=CCNCC1CC1, computed (isolated molecules, atoms numbered as in the SMILES, hydrogens last, machine-learned potential, ±0.4 kJ/mol)

| conformer | shape | relative energy (kJ/mol) |
| --- | --- | --- |
| 1 | C1-C2-C3-N4 -124°; C2-C3-N4-C5 180°; C3-N4-C5-C6 -176°; N4-C5-C6-C7 155° | 0.0 |
| 2 | C1-C2-C3-N4 -127°; C2-C3-N4-C5 75°; C3-N4-C5-C6 178°; N4-C5-C6-C7 -83° | 0.9 |
| 3 | C1-C2-C3-N4 6°; C2-C3-N4-C5 178°; C3-N4-C5-C6 -175°; N4-C5-C6-C7 155° | 1.3 |
| 4 | C1-C2-C3-N4 122°; C2-C3-N4-C5 -178°; C3-N4-C5-C6 -72°; N4-C5-C6-C7 164° | 3.0 |
| 5 | C1-C2-C3-N4 -123°; C2-C3-N4-C5 -177°; C3-N4-C5-C6 -64°; N4-C5-C6-C7 -149° | 3.4 |